Conformers (calculated, gas phase, atoms numbered as in the SMILES, hydrogens last, ±0.004 eV)

NCN1CCN=N1:

{"conformer": "1", "shape": "H8-N1-C2-N3 64°; N1-C2-N3-C4 -61°", "energy_above_the_lowest_ev": 0.000}
{"conformer": "2", "shape": "H8-N1-C2-N3 -79°; N1-C2-N3-C4 -56°", "energy_above_the_lowest_ev": 0.011}
{"conformer": "3", "shape": "H8-N1-C2-N3 57°; N1-C2-N3-C4 -172°", "energy_above_the_lowest_ev": 0.025}
{"conformer": "4", "shape": "H8-N1-C2-N3 -72°; N1-C2-N3-C4 -70°", "energy_above_the_lowest_ev": 0.054}

O=C(O)C[C@H]1CN=NN1:

{"conformer": "1", "shape": "O1-C2-O3-H10 1°; O1-C2-C4-C5 18°; C2-C4-C5-C6 -173°; hydrogen bond N9-H···O1 2.30 Å", "energy_above_the_lowest_ev": 0.000}
{"conformer": "2", "shape": "O1-C2-O3-H10 0°; O1-C2-C4-C5 0°; C2-C4-C5-C6 73°", "energy_above_the_lowest_ev": 0.057}
{"conformer": "3", "shape": "O1-C2-O3-H10 0°; O1-C2-C4-C5 -2°; C2-C4-C5-C6 67°", "energy_above_the_lowest_ev": 0.068}
{"conformer": "4", "shape": "O1-C2-O3-H10 3°; O1-C2-C4-C5 -88°; C2-C4-C5-C6 -61°", "energy_above_the_lowest_ev": 0.097}
{"conformer": "5", "shape": "O1-C2-O3-H10 -4°; O1-C2-C4-C5 92°; C2-C4-C5-C6 -51°", "energy_above_the_lowest_ev": 0.105}

O=[N+]([O-])c1ccc([C@H]2CN=NN2)cc1:

{"conformer": "1", "shape": "O1-N2-C4-C5 2°; C6-C7-C8-C9 -72°", "energy_above_the_lowest_ev": 0.000}
{"conformer": "2", "shape": "O1-N2-C4-C5 -180°; C6-C7-C8-C9 -73°", "energy_above_the_lowest_ev": 0.013}

c1coc([C@H]2CN=NN2)c1:

{"conformer": "1", "shape": "O3-C4-C5-C6 -51°", "energy_above_the_lowest_ev": 0.000}
{"conformer": "2", "shape": "O3-C4-C5-C6 87°", "energy_above_the_lowest_ev": 0.001}
{"conformer": "3", "shape": "O3-C4-C5-C6 -47°", "energy_above_the_lowest_ev": 0.035}

C1N[C@H]1[C@H]1CO1:

{"conformer": "1", "shape": "N2-C3-C4-C5 -44°", "energy_above_the_lowest_ev": 0.000}
{"conformer": "2", "shape": "N2-C3-C4-C5 81°", "energy_above_the_lowest_ev": 0.104}
{"conformer": "3", "shape": "N2-C3-C4-C5 63°", "energy_above_the_lowest_ev": 0.135}

C1N[C@H]1[C@@H]1CO1:

{"conformer": "1", "shape": "N2-C3-C4-C5 117°", "energy_above_the_lowest_ev": 0.000}
{"conformer": "2", "shape": "N2-C3-C4-C5 -119°", "energy_above_the_lowest_ev": 0.025}
{"conformer": "3", "shape": "N2-C3-C4-C5 -113°", "energy_above_the_lowest_ev": 0.053}